Enthalpies of isomers, computed (isolated molecules, 298.15 K)

C19H32N2O2 (±1.4 kJ/mol)

isomer	enthalpy above the lowest of these (kJ/mol)
O=C(N[C@@H]1CCCCCN1)[C@@H]1CCC[C@H]2CC[C@H]3COC[C@@H]3[C@H]21	0
O=C(N[C@@H]1CCCCCN1)[C@H]1CCC[C@H]2CC[C@@H]3COC[C@@H]3[C@@H]21	1
O=C(N[C@@H]1CCCCCN1)[C@H]1CCC[C@@H]2CC[C@@H]3COC[C@H]3[C@@H]21	4
O=C(N[C@@H]1CCCCCN1)[C@@H]1CCC[C@H]2CC[C@H]3COC[C@@H]3[C@@H]21	33

C12H13N3 (±3 kJ/mol)

isomer	enthalpy above the lowest of these (kJ/mol)
CCc1nccc(-c2ccc(N)cc2)n1	0
Cc1ccc(-c2nccc(CN)n2)cc1	20
Cc1ccc(-c2ccnc(CN)n2)cc1	24
CN(C)c1nccc(-c2ccccc2)n1	33
NCc1ccnc(Cc2ccccc2)n1	40
CN(C)c1cccnc1-c1ccncc1	106
c1cc(-c2cc(C3CCC3)[nH]n2)ccn1	156
c1cc(-c2cc(C3CCC3)n[nH]2)ccn1	160

C8H10F4O (±2 kJ/mol)

isomer	enthalpy above the lowest of these (kJ/mol)
C=C[C@@]1(CC(F)F)CO[C@@H](F)[C@@H]1F	0
C=C[C@@H](F)C[C@@H](C=C)OC(F)(F)F	3
C=C[C@@H](OC/C=C/CF)C(F)(F)F	61

C13H14O (±3 kJ/mol)

isomer	enthalpy above the lowest of these (kJ/mol)
CC(C)c1cccc2ccc(O)cc12	0
CCc1ccc2cccc(CO)c2c1	18
Cc1ccc(C2=CCC[C@@H]2C=O)cc1	87
C=CC[C@H]1C=C[C@@H](c2ccco2)C=C1	249
CC#CC/C=C/c1ccc(OC)cc1	282
C=CCCC=C=COc1ccccc1	314

C4H10O2Si (±0.7 kJ/mol)

isomer	enthalpy above the lowest of these (kJ/mol)
CO/C=C(\O)C[SiH3]	0
CO/C=C(/O)C[SiH3]	16

C7H12BrNO (±0.8 kJ/mol)

isomer	enthalpy above the lowest of these (kJ/mol)
NC(=O)[C@@H]1CCC[C@@H](Br)C1	0
NC(=O)[C@@H]1CCC[C@H](Br)C1	3

C10H9N3O2 (±3 kJ/mol)

isomer	enthalpy above the lowest of these (kJ/mol)
Nc1ccc(-c2cc(C(=O)O)[nH]n2)cc1	0
N#CC/C=N\OC(=O)Cc1ccncc1	241
O=[N+]([O-])CCc1ccnc2cccnc12	279
O/N=C/c1ccnc(Cc2ccon2)c1	339
O=[N+]([O-])c1ccc(N2C=CNC=C2)cc1	420

C5H6F4O (±0.8 kJ/mol)

isomer	enthalpy above the lowest of these (kJ/mol)
O/C(=C\CF)CC(F)(F)F	0
O/C(=C/CF)CC(F)(F)F	5